**Conformers (computed, isolated molecules, atoms numbered as in the SMILES, hydrogens last, ±0.4 kJ/mol)**

O=C(Nc1ccccc1)N[C@@H]1CNCN1:

conformer,shape,ΔE (kJ/mol)
1,O1-C2-N3-C4 -1°; C2-N3-C4-C5 176°; O1-C2-N10-C11 148°; C2-N10-C11-C12 -180°; hydrogen bond N3-H···N15 1.97 Å,0.0
2,O1-C2-N3-C4 0°; C2-N3-C4-C5 -9°; O1-C2-N10-C11 12°; C2-N10-C11-C12 -83°,3.2
3,O1-C2-N3-C4 3°; C2-N3-C4-C5 -177°; O1-C2-N10-C11 -146°; C2-N10-C11-C12 48°; hydrogen bond N3-H···N15 1.99 Å,4.3
4,O1-C2-N3-C4 -2°; C2-N3-C4-C5 -1°; O1-C2-N10-C11 153°; C2-N10-C11-C12 -168°; hydrogen bond N3-H···N15 2.08 Å,5.8

O=C(Nc1ccccc1)N[C@@H]1N[C@@H]2CCC[C@H]2O1:

conformer,shape,ΔE (kJ/mol)
1,O1-C2-N3-C4 -7°; C2-N3-C4-C5 178°; O1-C2-N10-C11 145°; C2-N10-C11-N12 66°; hydrogen bond N3-H···N12 1.98 Å,0.0
2,O1-C2-N3-C4 -3°; C2-N3-C4-C5 175°; O1-C2-N10-C11 152°; C2-N10-C11-N12 -167°; hydrogen bond N3-H···O18 2.06 Å,1.6
3,O1-C2-N3-C4 0°; C2-N3-C4-C5 -175°; O1-C2-N10-C11 -153°; C2-N10-C11-N12 -80°; hydrogen bond N3-H···N12 2.14 Å,8.4
4,O1-C2-N3-C4 1°; C2-N3-C4-C5 173°; O1-C2-N10-C11 148°; C2-N10-C11-N12 -171°; hydrogen bond N3-H···O18 1.95 Å,10.3

O=C(Nc1ccccc1)N[C@@H]1N[C@H]2CCC[C@@H]2O1:

conformer,shape,ΔE (kJ/mol)
1,O1-C2-N3-C4 0°; C2-N3-C4-C5 12°; O1-C2-N10-C11 -145°; C2-N10-C11-N12 -76°; hydrogen bond N3-H···N12 2.06 Å,0.0
2,O1-C2-N3-C4 5°; C2-N3-C4-C5 -173°; O1-C2-N10-C11 -147°; C2-N10-C11-N12 53°; hydrogen bond N3-H···O18 1.99 Å,2.7
3,O1-C2-N3-C4 -7°; C2-N3-C4-C5 -2°; O1-C2-N10-C11 140°; C2-N10-C11-N12 59°; hydrogen bond N3-H···N12 1.96 Å,5.2
4,O1-C2-N3-C4 5°; C2-N3-C4-C5 165°; O1-C2-N10-C11 17°; C2-N10-C11-N12 -76°,9.6

O=C(Nc1ccccc1)N[C@@H]1N[C@H]2CCC[C@H]2O1:

conformer,shape,ΔE (kJ/mol)
1,O1-C2-N3-C4 0°; C2-N3-C4-C5 170°; O1-C2-N10-C11 152°; C2-N10-C11-N12 -174°; hydrogen bond N3-H···O18 1.98 Å,0.0
2,O1-C2-N3-C4 2°; C2-N3-C4-C5 2°; O1-C2-N10-C11 -152°; C2-N10-C11-N12 -81°; hydrogen bond N3-H···N12 2.14 Å,2.4
3,O1-C2-N3-C4 -1°; C2-N3-C4-C5 16°; O1-C2-N10-C11 -150°; C2-N10-C11-N12 55°; hydrogen bond N3-H···O18 1.97 Å,4.9
4,O1-C2-N3-C4 -2°; C2-N3-C4-C5 -5°; O1-C2-N10-C11 149°; C2-N10-C11-N12 -170°; hydrogen bond N3-H···O18 1.96 Å,6.5
5,O1-C2-N3-C4 2°; C2-N3-C4-C5 -176°; O1-C2-N10-C11 -7°; C2-N10-C11-N12 -161°,7.8

O=C(Nc1ccccc1)N[C@@H]1Nc2ccc(F)cc2CCO1:

conformer,shape,ΔE (kJ/mol)
1,O1-C2-N3-C4 -4°; C2-N3-C4-C5 -173°; O1-C2-N10-C11 153°; C2-N10-C11-N12 73°,0.0
2,O1-C2-N3-C4 -1°; C2-N3-C4-C5 -7°; O1-C2-N10-C11 10°; C2-N10-C11-N12 -64°,3.9
3,O1-C2-N3-C4 2°; C2-N3-C4-C5 -18°; O1-C2-N10-C11 19°; C2-N10-C11-N12 -156°,4.8
4,O1-C2-N3-C4 170°; C2-N3-C4-C5 58°; O1-C2-N10-C11 -12°; C2-N10-C11-N12 -55°,5.6
5,O1-C2-N3-C4 -1°; C2-N3-C4-C5 155°; O1-C2-N10-C11 178°; C2-N10-C11-N12 -173°; hydrogen bond N3-H···O22 2.15 Å,8.1

O=C(Nc1ccccc1)Nc1cc[nH]c1:

conformer,shape,ΔE (kJ/mol)
1,O1-C2-N3-C4 0°; C2-N3-C4-C5 1°; O1-C2-N10-C11 -169°; C2-N10-C11-C12 71°,0.0
2,O1-C2-N3-C4 -176°; C2-N3-C4-C5 -56°; O1-C2-N10-C11 -1°; C2-N10-C11-C12 178°,4.5
3,O1-C2-N3-C4 1°; C2-N3-C4-C5 11°; O1-C2-N10-C11 -1°; C2-N10-C11-C12 -176°,6.6